Geometry, calculated (isolated molecules, Å, at the energy minimum):

OOC/C=C/c1ccncc1, C8H9NO2

Rotational constants (GHz): 3.209, 0.452, 0.430

20
OOC/C=C/c1ccncc1
H -0.944 3.721 1.810
C -0.024 0.664 0.676
H 1.187 -1.532 -0.493
C -0.310 2.878 1.571
H 2.033 0.002 0.803
H 2.819 2.092 1.832
H -1.911 1.697 0.767
C -0.853 1.740 0.985
H -1.629 -2.692 -1.026
O -1.003 -1.670 -3.173
H -1.674 -0.559 -0.022
C -0.590 -0.527 0.033
C 1.773 1.974 1.580
C 0.103 -1.539 -0.497
O -0.253 -2.745 -2.561
H -0.144 -3.648 -0.802
C 1.329 0.799 0.995
N 0.982 3.013 1.871
H -0.345 -0.965 -3.182
C -0.548 -2.703 -1.168

C=C[C@@H](O/C=C/N)OC(C)=O, C7H11NO3

Rotational constants (GHz): 1.295, 0.811, 0.570

22
C=C[C@@H](O/C=C/N)OC(C)=O
C 1.622 3.171 -0.851
N -2.164 -1.793 2.273
H 0.766 -1.784 -2.841
O 1.713 -1.274 0.093
H -0.479 -2.373 -1.748
O -0.684 1.155 0.653
H -2.743 -0.365 0.833
H -3.084 -1.818 2.684
C 0.585 -2.160 -1.837
C -1.940 -0.644 1.501
H 1.352 0.916 0.449
H -1.467 -1.934 2.988
C 0.460 1.110 -0.148
O 0.317 0.046 -1.100
H 0.050 -0.167 2.110
H 2.477 2.907 -0.243
H -0.313 2.640 -1.508
C 0.550 2.387 -0.906
C 0.956 -1.117 -0.829
C -0.811 0.062 1.491
H 1.161 -3.059 -1.656
H 1.673 4.094 -1.409

SCCc1cccc(Cl)c1, C8H9ClS

Rotational constants (GHz): 1.769, 0.504, 0.455

19
SCCc1cccc(Cl)c1
C -1.032 0.070 -1.993
C -1.097 -0.607 0.683
C 1.425 -0.721 0.772
H -3.171 0.165 -1.897
C 0.132 -0.511 0.033
H 2.090 -1.344 0.170
C -2.260 -0.024 -1.350
H 2.348 1.140 0.151
H -1.123 -0.868 1.732
S 1.267 1.675 2.230
C -2.282 -0.366 -0.005
H 1.095 -0.090 -1.850
C 2.146 0.593 1.071
H 0.181 1.860 1.471
H 3.102 0.394 1.554
Cl -0.983 0.488 -3.673
H 1.235 -1.245 1.708
H -3.229 -0.442 0.509
C 0.156 -0.168 -1.319